Computed geometry and vibrations (isolated molecules, Å, at the energy minimum)

CC(=O)N[C@@H]1[C@@H](O)CCO[C@H]1O, C7H13NO4:

25
C7H13NO4
C 2.38 1.18 -2.52
C 1.24 0.37 -1.94
O 0.48 -0.25 -2.68
N 1.18 0.38 -0.59
C 0.29 -0.33 0.33
C -1.02 -0.85 -0.26
O -0.84 -1.93 -1.12
C -1.90 -1.34 0.88
C -2.04 -0.31 1.98
O -0.76 0.06 2.48
C -0.00 0.65 1.46
O 1.22 1.04 2.01
H 2.00 1.72 -3.38
H 2.82 1.87 -1.81
H 3.14 0.49 -2.87
H 1.90 0.90 -0.12
H 0.82 -1.18 0.77
H -1.52 -0.02 -0.77
H -0.40 -1.56 -1.91
H -2.88 -1.61 0.48
H -1.45 -2.25 1.29
H -2.57 0.58 1.62
H -2.59 -0.71 2.83
H -0.55 1.52 1.06
H 1.04 1.60 2.77

Harmonic vibrations (cm^-1): 32, 59, 80, 126, 164, 204, 262, 277, 286, 314, 364, 394, 428, 441, 487, 544, 569, 582, 611, 662, 716, 755, 860, 910, 928, 983, 1014, 1041, 1060, 1076, 1100, 1105, 1132, 1150, 1166, 1181, 1218, 1259, 1284, 1298, 1321, 1327, 1347, 1378, 1383, 1408, 1415, 1418, 1463, 1472, 1479, 1487, 1499, 1514, 1578, 1731, 2942, 2987, 2997, 3048, 3059, 3059, 3113, 3130, 3139, 3159, 3603, 3620, 3838
Zero-point energy: 133.0 kcal/mol
Entropy at 298.15 K (vibrations below 60 cm^-1 counted as 60): 450.0 J/(mol K)
Rotational constants (GHz): 1.440, 0.712, 0.504

CC(=O)N[C@H]1[C@H](OC(=O)c2ncn[nH]2)CCC[C@@]1(NN)NC(C)=O, C13H21N7O4:

45
C13H21N7O4
C 1.03 3.33 0.58
C -0.03 2.29 0.32
O -1.12 2.59 -0.17
N 0.31 1.02 0.64
C -0.58 -0.10 0.45
C -0.42 -0.76 -0.92
O -0.61 0.30 -1.86
C 0.13 0.29 -2.98
O 0.83 -0.61 -3.35
C -0.05 1.60 -3.65
N 0.35 1.94 -4.87
C -0.03 3.23 -4.94
N -0.64 3.71 -3.86
N -0.65 2.64 -3.05
C -1.47 -1.83 -1.13
C -1.41 -2.87 -0.01
C -1.51 -2.22 1.36
C -0.45 -1.14 1.58
N -0.60 -0.57 2.92
N -1.80 0.21 2.98
N 0.85 -1.84 1.57
C 2.06 -1.36 1.95
C 3.16 -2.37 2.04
O 2.27 -0.17 2.19
H 1.38 3.70 -0.38
H 1.88 2.94 1.14
H 0.58 4.16 1.11
H 1.19 0.85 1.11
H -1.60 0.29 0.50
H 0.59 -1.15 -1.04
H 0.13 3.85 -5.81
H -1.01 2.69 -2.10
H -1.31 -2.30 -2.10
H -2.44 -1.35 -1.14
H -2.23 -3.58 -0.13
H -0.49 -3.45 -0.10
H -1.42 -2.95 2.16
H -2.48 -1.73 1.48
H 0.21 0.01 3.11
H -1.62 1.18 2.75
H -2.13 0.17 3.94
H 0.79 -2.84 1.51
H 3.60 -2.31 3.03
H 3.93 -2.10 1.32
H 2.83 -3.39 1.85

Harmonic vibrations (cm^-1): 20, 34, 37, 50, 58, 69, 89, 97, 101, 107, 130, 138, 145, 156, 179, 206, 216, 229, 248, 269, 283, 285, 319, 340, 364, 384, 400, 427, 471, 488, 494, 503, 524, 558, 585, 606, 611, 632, 646, 664, 685, 690, 732, 793, 822, 845, 852, 855, 880, 885, 905, 906, 952, 958, 981, 983, 995, 1021, 1025, 1035, 1051, 1063, 1065, 1066, 1077, 1106, 1136, 1145, 1152, 1174, 1185, 1197, 1225, 1239, 1246, 1261, 1298, 1300, 1307, 1318, 1319, 1328, 1330, 1353, 1366, 1374, 1388, 1404, 1410, 1412, 1428, 1440, 1479, 1482, 1490, 1492, 1497, 1497, 1501, 1508, 1519, 1560, 1580, 1588, 1676, 1713, 1724, 1816, 3026, 3042, 3054, 3054, 3062, 3071, 3084, 3091, 3106, 3117, 3134, 3148, 3153, 3153, 3275, 3432, 3465, 3472, 3492, 3590, 3636
Zero-point energy: 232.9 kcal/mol
Entropy at 298.15 K (vibrations below 60 cm^-1 counted as 60): 676.6 J/(mol K)
Rotational constants (GHz): 0.391, 0.162, 0.151

CC(=O)N[C@H]1[C@@H](OC(=O)c2ncn[nH]2)CCC[C@@]1(NN)NC(C)=O, C13H21N7O4:

45
C13H21N7O4
C 2.19 -1.90 -2.13
C 1.78 -1.18 -0.88
O 2.59 -0.84 -0.02
N 0.45 -0.94 -0.75
C -0.09 0.04 0.18
C -1.33 0.69 -0.43
O -0.98 1.17 -1.75
C -0.47 2.39 -1.82
O -0.35 3.17 -0.91
C -0.03 2.73 -3.19
N 0.00 1.98 -4.28
C 0.51 2.83 -5.21
N 0.79 4.05 -4.76
N 0.43 3.96 -3.47
C -2.48 -0.28 -0.62
C -2.84 -0.95 0.71
C -1.62 -1.59 1.36
C -0.48 -0.58 1.54
N -0.97 0.49 2.40
N 0.08 1.42 2.69
N 0.71 -1.23 2.08
C 0.78 -1.69 3.35
C 2.12 -2.26 3.75
O -0.16 -1.67 4.13
H 3.10 -2.45 -1.94
H 1.41 -2.58 -2.49
H 2.38 -1.16 -2.91
H -0.12 -1.16 -1.56
H 0.67 0.79 0.37
H -1.62 1.53 0.19
H 0.68 2.56 -6.23
H 0.53 4.73 -2.83
H -3.33 0.26 -1.03
H -2.21 -1.04 -1.35
H -3.60 -1.71 0.54
H -3.27 -0.21 1.38
H -1.87 -2.01 2.34
H -1.24 -2.40 0.74
H -1.28 0.04 3.26
H 0.60 1.12 3.51
H -0.36 2.30 2.91
H 1.57 -1.13 1.55
H 2.01 -3.34 3.88
H 2.90 -2.07 3.02
H 2.40 -1.84 4.72

Harmonic vibrations (cm^-1): 19, 22, 33, 54, 62, 72, 74, 76, 91, 102, 111, 118, 122, 147, 188, 200, 210, 246, 255, 266, 273, 288, 303, 321, 342, 372, 391, 428, 463, 486, 508, 515, 528, 570, 579, 614, 621, 626, 636, 663, 678, 710, 711, 730, 804, 810, 832, 848, 876, 901, 908, 918, 933, 961, 977, 988, 996, 1002, 1017, 1037, 1045, 1051, 1063, 1064, 1065, 1096, 1138, 1138, 1149, 1179, 1189, 1196, 1208, 1237, 1255, 1261, 1297, 1305, 1305, 1316, 1326, 1334, 1342, 1354, 1370, 1381, 1390, 1402, 1407, 1411, 1412, 1435, 1475, 1482, 1492, 1495, 1496, 1498, 1500, 1510, 1536, 1557, 1580, 1592, 1674, 1715, 1733, 1778, 3030, 3052, 3054, 3055, 3058, 3091, 3092, 3105, 3115, 3129, 3137, 3145, 3151, 3169, 3278, 3461, 3469, 3476, 3583, 3625, 3656
Zero-point energy: 232.7 kcal/mol
Entropy at 298.15 K (vibrations below 60 cm^-1 counted as 60): 687.4 J/(mol K)
Rotational constants (GHz): 0.439, 0.141, 0.130

CC(=O)N[C@H]1[C@H](Oc2ccc[nH]2)[C@@H]1C(C)C, C12H18N2O2:

34
C12H18N2O2
C 0.68 3.33 2.85
C 0.92 1.98 2.22
O 1.79 1.23 2.60
N 0.08 1.67 1.19
C 0.10 0.38 0.58
C -0.04 0.31 -0.92
O -0.76 -0.76 -1.46
C -2.10 -0.60 -1.40
C -2.92 0.40 -0.93
C -4.26 -0.04 -1.16
C -4.20 -1.27 -1.75
N -2.87 -1.60 -1.89
C 1.27 -0.00 -0.29
C 1.80 -1.42 -0.25
C 2.79 -1.58 0.90
C 2.43 -1.78 -1.59
H 1.64 3.79 3.07
H 0.16 3.19 3.79
H 0.09 4.00 2.22
H -0.71 2.27 1.01
H -0.36 -0.43 1.13
H -0.16 1.24 -1.46
H -2.60 1.33 -0.48
H -5.16 0.50 -0.91
H -4.98 -1.94 -2.08
H -2.50 -2.45 -2.29
H 2.02 0.77 -0.40
H 0.95 -2.09 -0.09
H 3.14 -2.61 0.96
H 3.65 -0.94 0.75
H 2.34 -1.30 1.85
H 2.82 -2.80 -1.58
H 1.71 -1.69 -2.40
H 3.27 -1.11 -1.80

Harmonic vibrations (cm^-1): 26, 33, 42, 53, 60, 66, 90, 101, 150, 202, 228, 235, 252, 289, 305, 332, 353, 368, 430, 433, 451, 480, 535, 572, 623, 629, 643, 669, 702, 738, 747, 825, 857, 886, 893, 917, 935, 965, 981, 988, 996, 1023, 1028, 1040, 1057, 1062, 1102, 1110, 1137, 1149, 1164, 1187, 1207, 1222, 1235, 1272, 1282, 1298, 1305, 1342, 1354, 1402, 1403, 1404, 1425, 1428, 1478, 1488, 1491, 1495, 1497, 1509, 1513, 1519, 1535, 1536, 1625, 1758, 3027, 3032, 3044, 3055, 3099, 3105, 3115, 3129, 3133, 3137, 3139, 3157, 3158, 3254, 3271, 3285, 3633, 3691
Zero-point energy: 181.0 kcal/mol
Entropy at 298.15 K (vibrations below 60 cm^-1 counted as 60): 562.9 J/(mol K)
Rotational constants (GHz): 0.676, 0.339, 0.240